Calculated reaction enthalpies from bond strengths (gas phase, 298.15 K, bond dissociation enthalpies in kJ/mol, ±2 kJ/mol):

CCC(CC=O)C(C)C + chloromethane (CCl) -> methane (C) + CC(C)C(CC=O)C(C)Cl
Broken: H-C in CCC(CC=O)C(C)C 409, C-Cl in chloromethane (CCl) 350
Formed: H-C in methane (C) 438, C-Cl in CC(C)C(CC=O)C(C)Cl 355
ΔH = 759 - 793 = -34 kJ/mol

C#CC=CBr + hydrogen fluoride (F) -> fluoroacetylene (C#CF) + C=CBr
Broken: C-C in C#CC=CBr 571, F-H in hydrogen fluoride (F) 570
Formed: C-F in fluoroacetylene (C#CF) 542, C-H in C=CBr 461
ΔH = 1141 - 1003 = 138 kJ/mol